**Bond strengths, computed (isolated molecules, 298.15 K, some bonds left out, from a machine-learned potential, ±0.02 eV)**

**Cc1cncc(C#N)c1**

bond: radicals formed; bond dissociation enthalpy (eV)
C-H: [CH2]c1cncc(C#N)c1 + hydrogen atom, [H]; 3.920
C-C: methyl radical, [CH3] + N#Cc1c[c]cnc1; 4.554
C-H: Cc1[c]ncc(C#N)c1 + hydrogen atom, [H]; 4.660
C-H: Cc1cn[c]c(C#N)c1 + hydrogen atom, [H]; 4.716
C-H: Cc1[c]c(C#N)cnc1 + hydrogen atom, [H]; 4.926
C-C: Cc1c[c]cnc1 + [C]#N; 5.759

**COCC(=O)NO**

N-O: COCC([NH])=O + hydroxyl radical, [OH]; 3.159
C-N: COC[C]=O + [NH]O; 3.452
O-H: COCC(=O)N[O] + hydrogen atom, [H]; 3.518
C-O: methoxy radical, C[O] + [CH2]C(=O)NO; 3.532
C-O: methyl radical, [CH3] + [O]CC(=O)NO; 3.661
N-H: COCC(=O)[N]O + hydrogen atom, [H]; 3.818
C-H: CO[CH]C(=O)NO + hydrogen atom, [H]; 3.855
C-H: [CH2]OCC(=O)NO + hydrogen atom, [H]; 4.222

**C=C(C)C=CC(=O)OC**

C-O: C=C(C)C=CC([O])=O + methyl radical, [CH3]; 3.802
C-C: C=[C]C=CC(=O)OC + methyl radical, [CH3]; 3.913
C-H: [CH2]C(=C)C=CC(=O)OC + hydrogen atom, [H]; 3.949
C-H: [CH2]OC(=O)C=CC(=C)C + hydrogen atom, [H]; 4.286
C-O: C=C(C)C=C[C]=O + methoxy radical, C[O]; 4.323
C-H: C=C(C)[C]=CC(=O)OC + hydrogen atom, [H]; 4.553
C-C: [CH]=CC(=C)C + CO[C]=O; 4.634
C-H: C=C(C)C=[C]C(=O)OC + hydrogen atom, [H]; 4.889
C-H: [CH]=C(C)C=CC(=O)OC + hydrogen atom, [H]; 4.897
C-C: C=[C]C + [CH]=CC(=O)OC; 5.033

**CC(=O)C(=O)CP(C)C**

C-P: [CH2]C(=O)C(C)=O + C[P]C; 2.943
C-C: acetyl radical, C[C]=O + CP(C)C[C]=O; 3.206
C-P: C[P]CC(=O)C(C)=O + methyl radical, [CH3]; 3.232
C-C: CC(=O)[C]=O + [CH2]P(C)C; 3.505
C-C: methyl radical, [CH3] + CP(C)CC(=O)[C]=O; 3.680
C-H: CC(=O)C(=O)[CH]P(C)C + hydrogen atom, [H]; 3.779
C-H: [CH2]C(=O)C(=O)CP(C)C + hydrogen atom, [H]; 4.124
C-H: [CH2]P(C)CC(=O)C(C)=O + hydrogen atom, [H]; 4.248